**Calculated enthalpies of isomers (isolated molecules, 298.15 K)**

C12H18N6OS (±0.9 kcal/mol)

isomer: relative enthalpy (kcal/mol)
- C=C[C@H]1[C@H](N(C)C)[C@H](Oc2cnsc2)N(C#N)[C@@H]1NN: 48.8
- CS[C@](C)(n1nnc2nc(/C=N\O)ncc21)C(C)(C)C: 33.0
- CCO[C@H](c1nncs1)[C@](N)(Cc1cccnc1)NN: 21.3
- C[C@H](c1nc(NN)no1)[C@@H]1CC[C@H](Sc2cc[nH]n2)C1: 20.6
- CSCCOc1cc(N(C)c2nnn[nH]2)ccc1CN: 19.3
- CC(C)c1c[nH]c(C(=O)C[C@H](N)c2nnns2)c1CN: 0.0

C15H13N3OS (±0.9 kcal/mol)

- c1cc(SCCc2nnno2)c2ccc3c(c2c1)CC3: 72.1
- O[C@H](c1scc2c1CCC2)c1cccc2nncnc12: 38.9
- O[C@H](c1cccc2ncccc12)[C@H]1Cc2nnsc2C1: 30.4
- NCN(C(=O)c1cccc2ccccc12)c1cscn1: 0.0

C6H10OS (±0.18 kcal/mol)

- O[C@H]1CCC=C[C@H]1S: 0.1
- O[C@H]1CCC=C[C@@H]1S: 0.0

C12H11NO2S (±0.3 kcal/mol)

- C=C(/C=C\S(C)(=O)=O)c1ccc(C#N)cc1: 5.4
- C=C(/C=C/S(C)(=O)=O)c1ccc(C#N)cc1: 0.0